**Bond dissociation enthalpies (computed, isolated molecules, 298.15 K, from a machine-learned potential, ±0.4 kcal/mol)**

CC(C)C=[N+]=[N-]:

bond: radicals formed | bond dissociation enthalpy (kcal/mol)
C-C: methyl radical, [CH3] + C[CH]C=[N+]=[N-] | 62.7
C-H: C[C](C)C=[N+]=[N-] + hydrogen atom, [H] | 70.9
C-C: isopropyl radical, C[CH]C + [CH]=[N+]=[N-] | 84.3
C-H: CC(C)[C]=[N+]=[N-] + hydrogen atom, [H] | 95.3
C-H: [CH2]C(C)C=[N+]=[N-] + hydrogen atom, [H] | 102.0

COc1ccc(C=[N+]=[N-])cc1:

C-O: methyl radical, [CH3] + [N-]=[N+]=Cc1ccc([O])cc1 | 58.4
C-H: COc1ccc([C]=[N+]=[N-])cc1 + hydrogen atom, [H] | 91.7
C-H: [CH2]Oc1ccc(C=[N+]=[N-])cc1 + hydrogen atom, [H] | 97.4
C-O: methoxy radical, C[O] + [N-]=[N+]=Cc1cc[c]cc1 | 101.7
C-C: COc1cc[c]cc1 + [CH]=[N+]=[N-] | 104.3
C-H: COc1[c]cc(C=[N+]=[N-])cc1 + hydrogen atom, [H] | 112.6
C-H: COc1c[c]c(C=[N+]=[N-])cc1 + hydrogen atom, [H] | 113.0

CP(C)C=[N+]=[N-]:

C-P: methyl radical, [CH3] + C[P]C=[N+]=[N-] | 67.6
C-P: C[P]C + [CH]=[N+]=[N-] | 75.3
C-H: CP(C)[C]=[N+]=[N-] + hydrogen atom, [H] | 92.1
C-H: [CH2]P(C)C=[N+]=[N-] + hydrogen atom, [H] | 97.9